## Calculated bond strengths (gas phase, 298.15 K, from a machine-learned potential, ±0.02 eV)

### O=C(CS)c1cccc(Br)c1

bond: radicals formed; bond dissociation enthalpy (eV)
C-C: O=[C]c1cccc(Br)c1 + [CH2]S; 3.345
C-S: [CH2]C(=O)c1cccc(Br)c1 + [SH]; 2.946
C-C: O=[C]CS + Brc1c[c]ccc1; 4.223
C-Br: O=C(CS)c1c[c]ccc1 + [Br]; 3.542
C-H: O=C([CH]S)c1cccc(Br)c1 + [H]; 3.507
S-H: O=C(C[S])c1cccc(Br)c1 + [H]; 3.798
C-H: O=C(CS)c1[c]ccc(Br)c1 + [H]; 4.867
C-H: O=C(CS)c1c[c]cc(Br)c1 + [H]; 4.897
C-H: O=C(CS)c1cc[c]c(Br)c1 + [H]; 4.952
C-H: O=C(CS)c1[c]c(Br)ccc1 + [H]; 4.888

### O=C(CS)c1cccc(C2CC2)c1

C-C: O=[C]c1cccc(C2CC2)c1 + [CH2]S; 3.330
C-S: [CH2]C(=O)c1cccc(C2CC2)c1 + [SH]; 2.952
C-C: O=[C]CS + [c]1cccc(C2CC2)c1; 4.257
C-C: O=C(CS)c1c[c]ccc1 + [CH]1CC1; 4.907
C-H: O=C([CH]S)c1cccc(C2CC2)c1 + [H]; 3.520
S-H: O=C(C[S])c1cccc(C2CC2)c1 + [H]; 3.795
C-H: O=C(CS)c1[c]ccc(C2CC2)c1 + [H]; 4.864
C-H: O=C(CS)c1c[c]cc(C2CC2)c1 + [H]; 4.896
C-H: O=C(CS)c1cc[c]c(C2CC2)c1 + [H]; 4.875
C-H: O=C(CS)c1cccc([C]2CC2)c1 + [H]; 4.252
C-H: O=C(CS)c1cccc(C2[CH]C2)c1 + [H]; 4.726
C-H: O=C(CS)c1[c]c(C2CC2)ccc1 + [H]; 4.822

### O=C(CS)c1cccc(Cc2ccccc2)c1

C-C: O=[C]c1cccc(Cc2ccccc2)c1 + [CH2]S; 3.350
C-S: [CH2]C(=O)c1cccc(Cc2ccccc2)c1 + [SH]; 2.965
C-C: O=[C]CS + [c]1cccc(Cc2ccccc2)c1; 4.270
C-C: O=C(CS)c1c[c]ccc1 + [CH2]c1ccccc1; 3.968
C-C: [CH2]c1cccc(C(=O)CS)c1 + [c]1ccccc1; 3.963
C-H: O=C([CH]S)c1cccc(Cc2ccccc2)c1 + [H]; 3.525
S-H: O=C(C[S])c1cccc(Cc2ccccc2)c1 + [H]; 3.788
C-H: O=C(CS)c1[c]ccc(Cc2ccccc2)c1 + [H]; 4.880
C-H: O=C(CS)c1c[c]cc(Cc2ccccc2)c1 + [H]; 4.882
C-H: O=C(CS)c1cc[c]c(Cc2ccccc2)c1 + [H]; 4.880
C-H: O=C(CS)c1cccc([CH]c2ccccc2)c1 + [H]; 3.591
C-H: O=C(CS)c1cccc(Cc2[c]cccc2)c1 + [H]; 4.885
C-H: O=C(CS)c1cccc(Cc2c[c]ccc2)c1 + [H]; 4.884
C-H: O=C(CS)c1cccc(Cc2cc[c]cc2)c1 + [H]; 4.904
C-H: O=C(CS)c1[c]c(Cc2ccccc2)ccc1 + [H]; 4.790

### O=C(CS)c1cccc(Cl)c1

C-C: O=[C]c1cccc(Cl)c1 + [CH2]S; 3.344
C-S: [CH2]C(=O)c1cccc(Cl)c1 + [SH]; 2.945
C-C: O=[C]CS + Clc1c[c]ccc1; 4.224
C-Cl: O=C(CS)c1c[c]ccc1 + [Cl]; 4.183
C-H: O=C([CH]S)c1cccc(Cl)c1 + [H]; 3.509
S-H: O=C(C[S])c1cccc(Cl)c1 + [H]; 3.797
C-H: O=C(CS)c1[c]ccc(Cl)c1 + [H]; 4.869
C-H: O=C(CS)c1c[c]cc(Cl)c1 + [H]; 4.900
C-H: O=C(CS)c1cc[c]c(Cl)c1 + [H]; 4.971
C-H: O=C(CS)c1[c]c(Cl)ccc1 + [H]; 4.909

### O=C(CS)c1cccc(F)c1

C-C: O=[C]c1cccc(F)c1 + [CH2]S; 3.345
C-S: [CH2]C(=O)c1cccc(F)c1 + [SH]; 2.946
C-C: O=[C]CS + Fc1c[c]ccc1; 4.231
C-F: O=C(CS)c1c[c]ccc1 + [F]; 5.473
C-H: O=C([CH]S)c1cccc(F)c1 + [H]; 3.508
S-H: O=C(C[S])c1cccc(F)c1 + [H]; 3.801
C-H: O=C(CS)c1[c]ccc(F)c1 + [H]; 4.881
C-H: O=C(CS)c1c[c]cc(F)c1 + [H]; 4.914
C-H: O=C(CS)c1cc[c]c(F)c1 + [H]; 5.004
C-H: O=C(CS)c1[c]c(F)ccc1 + [H]; 4.953

### O=C(C[N+](=O)[O-])c1cccc(-c2ccccc2)c1

C-C: O=[C]c1cccc(-c2ccccc2)c1 + [CH2][N+](=O)[O-]; 3.490
C-C: O=[C]C[N+](=O)[O-] + [c]1cccc(-c2ccccc2)c1; 4.333
C-C: O=C(C[N+](=O)[O-])c1c[c]ccc1 + [c]1ccccc1; 5.164
C-H: O=C([CH][N+](=O)[O-])c1cccc(-c2ccccc2)c1 + [H]; 4.262
C-H: O=C(C[N+](=O)[O-])c1[c]ccc(-c2ccccc2)c1 + [H]; 4.877
C-H: O=C(C[N+](=O)[O-])c1c[c]cc(-c2ccccc2)c1 + [H]; 4.900
C-H: O=C(C[N+](=O)[O-])c1cc[c]c(-c2ccccc2)c1 + [H]; 4.895
C-H: O=C(C[N+](=O)[O-])c1cccc(-c2[c]cccc2)c1 + [H]; 4.878
C-H: O=C(C[N+](=O)[O-])c1cccc(-c2c[c]ccc2)c1 + [H]; 4.889
C-H: O=C(C[N+](=O)[O-])c1cccc(-c2cc[c]cc2)c1 + [H]; 4.902
C-H: O=C(C[N+](=O)[O-])c1[c]c(-c2ccccc2)ccc1 + [H]; 4.842
C-N: [CH2]C(=O)c1cccc(-c2ccccc2)c1 + O=[N+][O-]; 2.238

### O=C(C[N+](=O)[O-])c1cccc(Br)c1

C-C: O=[C]c1cccc(Br)c1 + [CH2][N+](=O)[O-]; 3.459
C-C: O=[C]C[N+](=O)[O-] + Brc1c[c]ccc1; 4.267
C-Br: O=C(C[N+](=O)[O-])c1c[c]ccc1 + [Br]; 3.538
C-H: O=C([CH][N+](=O)[O-])c1cccc(Br)c1 + [H]; 4.213
C-H: O=C(C[N+](=O)[O-])c1[c]ccc(Br)c1 + [H]; 4.897
C-H: O=C(C[N+](=O)[O-])c1c[c]cc(Br)c1 + [H]; 4.912
C-H: O=C(C[N+](=O)[O-])c1cc[c]c(Br)c1 + [H]; 4.961
C-H: O=C(C[N+](=O)[O-])c1[c]c(Br)ccc1 + [H]; 4.900
C-N: [CH2]C(=O)c1cccc(Br)c1 + O=[N+][O-]; 2.191

### O=C(C[N+](=O)[O-])c1cccc(C(F)(F)F)c1

C-C: O=[C]c1cccc(C(F)(F)F)c1 + [CH2][N+](=O)[O-]; 3.461
C-C: O=[C]C[N+](=O)[O-] + FC(F)(F)c1c[c]ccc1; 4.271
C-C: O=C(C[N+](=O)[O-])c1c[c]ccc1 + F[C](F)F; 4.752
C-F: O=C(C[N+](=O)[O-])c1cccc([C](F)F)c1 + [F]; 5.154
C-H: O=C([CH][N+](=O)[O-])c1cccc(C(F)(F)F)c1 + [H]; 4.218
C-H: O=C(C[N+](=O)[O-])c1[c]ccc(C(F)(F)F)c1 + [H]; 4.881
C-H: O=C(C[N+](=O)[O-])c1c[c]cc(C(F)(F)F)c1 + [H]; 4.935
C-H: O=C(C[N+](=O)[O-])c1cc[c]c(C(F)(F)F)c1 + [H]; 4.968
C-H: O=C(C[N+](=O)[O-])c1[c]c(C(F)(F)F)ccc1 + [H]; 4.911
C-N: [CH2]C(=O)c1cccc(C(F)(F)F)c1 + O=[N+][O-]; 2.176